**Computed reaction thermochemistry (isolated molecules, 298.15 K, ±0.6 kcal/mol)**

{"reaction": "C[N+](C)([O-])CCF + chlorine (ClCl) ⇌ C[N+](C)([O-])C(Cl)CF + hydrogen chloride (Cl)", "type": "chlorination of a saturated carbon", "delta_h_kcal_per_mol": -27.7, "gibbs_energy_of_reaction_kcal_per_mol": -26.9, "log10_k": 19.7}